Reaction energies, calculated (gas phase, 298.15 K, ±4 kJ/mol)

| reaction | type | ΔH (kJ/mol) | Gibbs energy of reaction (kJ/mol) |
| --- | --- | --- | --- |
| CN(C)CNC(=O)C(N)Cc1ccccc1 + O[N+](=O)[O-] (nitric acid) -> CN(C)CNC(=O)C(N)Cc1ccc([N+](=O)[O-])cc1 + O (water) | nitration of the aromatic ring with nitric acid | -123 | -119 |
| CN(C)CNC(=O)C(N)Cc1ccccc1 + C (methane) -> CCc1ccccc1 (ethylbenzene) + CN(C)CNC(=O)CN | exchange of groups with methane | 34 | 17 |
| CCc1ccc(-c2ccccc2)[nH]1 + ClCl (chlorine) -> CCc1cc(Cl)c(-c2ccccc2)[nH]1 + Cl (hydrogen chloride) | chlorination of the aromatic ring | -115 | -113 |
| CCc1ccc(-c2ccccc2)[nH]1 + C (methane) -> CC (ethane) + Cc1ccc(-c2ccccc2)[nH]1 | exchange of groups with methane | 10 | 5 |